**Electron affinities of radicals (computed, isolated molecules, 298.15 K, from a machine-learned potential, ±0.02 eV)**

radical	anion	electron affinity (eV)
[CH2]C(=O)c1cc(OC)ccn1	[CH2-]C(=O)c1cc(OC)ccn1	2.047